Conformers, calculated (isolated molecules, atoms numbered as in the SMILES, hydrogens last, machine-learned potential, ±0.4 kJ/mol):

**c1n[nH]c2c1[C@@H]1CCC[C@@H]1S2**

| conformer | shape | relative energy (kJ/mol) |
| --- | --- | --- |
| 1 | differs in other angles | 0.00 |
| 2 | differs in other angles | 2.73 |

**C=C(C)C[C@@H](O)C1CCC1**

| conformer | shape | relative energy (kJ/mol) |
| --- | --- | --- |
| 1 | C1-C2-C4-C5 -101°; C2-C4-C5-O6 61°; C4-C5-O6-H19 -44°; C4-C5-C7-C8 67° | 0.00 |
| 2 | C1-C2-C4-C5 -102°; C2-C4-C5-O6 61°; C4-C5-O6-H19 -42°; C4-C5-C7-C8 76° | 3.02 |
| 3 | C1-C2-C4-C5 -101°; C2-C4-C5-O6 59°; C4-C5-O6-H19 -41°; C4-C5-C7-C8 -174° | 3.75 |
| 4 | C1-C2-C4-C5 15°; C2-C4-C5-O6 63°; C4-C5-O6-H19 -48°; C4-C5-C7-C8 -172° | 4.56 |
| 5 | C1-C2-C4-C5 -112°; C2-C4-C5-O6 -73°; C4-C5-O6-H19 178°; C4-C5-C7-C8 67° | 7.22 |

**C[C@@H]1C[C@@]2(C(C)(C)CS(C)(=O)=O)CNC[C@H]2CN1**

| conformer | shape | relative energy (kJ/mol) |
| --- | --- | --- |
| 1 | C3-C4-C5-C6 50°; C4-C5-C8-S9 158°; C5-C8-S9-C10 169° | 0.00 |
| 2 | C3-C4-C5-C6 -60°; C4-C5-C8-S9 158°; C5-C8-S9-C10 168° | 4.41 |
| 3 | C3-C4-C5-C6 -68°; C4-C5-C8-S9 167°; C5-C8-S9-C10 -83° | 6.99 |
| 4 | C3-C4-C5-C6 -71°; C4-C5-C8-S9 61°; C5-C8-S9-C10 170° | 8.39 |
| 5 | C3-C4-C5-C6 51°; C4-C5-C8-S9 72°; C5-C8-S9-C10 161°; hydrogen bond N14-H···O11 2.13 Å | 8.95 |

**C[C@@H]1C[C@]2(C(C)(C)CS(C)(=O)=O)CNC[C@H]2CN1**

| conformer | shape | relative energy (kJ/mol) |
| --- | --- | --- |
| 1 | C3-C4-C5-C6 31°; C4-C5-C8-S9 62°; C5-C8-S9-C10 172°; C1 on C2 equatorial; C5 on C4 axial; C13 on C4 equatorial; C15 on C16 equatorial | 0.00 |
| 2 | C3-C4-C5-C6 -81°; C4-C5-C8-S9 -179°; C5-C8-S9-C10 -167°; C1 on C2 equatorial; C5 on C4 axial; C13 on C4 equatorial; C15 on C16 equatorial | 0.59 |
| 3 | C3-C4-C5-C6 -31°; C4-C5-C8-S9 -166°; C5-C8-S9-C10 84°; C1 on C2 equatorial; C5 on C4 axial; C13 on C4 equatorial; C15 on C16 equatorial | 6.31 |
| 4 | C3-C4-C5-C6 -83°; C4-C5-C8-S9 -177°; C5-C8-S9-C10 89°; C1 on C2 equatorial; C5 on C4 axial; C13 on C4 equatorial; C15 on C16 equatorial | 6.40 |
| 5 | C3-C4-C5-C6 86°; C4-C5-C8-S9 -69°; C5-C8-S9-C10 178°; C1 on C2 equatorial; C5 on C4 axial; C13 on C4 equatorial; C15 on C16 equatorial | 7.35 |